Deprotonation enthalpies, computed (isolated molecules, 298.15 K, from a machine-learned potential, ±0.4 kcal/mol)

COC(=O)CO[SiH3]:

ion formed: atom, deprotonation enthalpy (kcal/mol)
COC(=O)[CH-]O[SiH3]: C, 366.3

COCCO[SiH2]O:

COCCO[SiH2][O-]: O, 354.8

CO[SiH2]C(=O)O:

CO[SiH2]C(=O)[O-]: O, 336.5

CO[SiH2]C(C)=O:

[CH2-]C(=O)[SiH2]OC: C, 355.0